Calculated bond strengths (isolated molecules, 298.15 K, from a machine-learned potential, ±2 kJ/mol)

CC(C)(C)CC(=O)C=CCF

bond: radicals formed; bond dissociation enthalpy (kJ/mol)
C-H: CC(C)(C)CC(=O)[C]=CCF + [H] (hydrogen atom); 466.7
C-H: CC(C)(C)CC(=O)C=[C]CF + [H] (hydrogen atom); 461.4
C-C: [CH]=CC(=O)CC(C)(C)C + [CH2]F; 428.6
C-H: [CH2]C(C)(C)CC(=O)C=CCF + [H] (hydrogen atom); 428.1
C-C: CC(C)(C)C[C]=O + [CH]=CCF; 401.1
C-F: [CH2]C=CC(=O)CC(C)(C)C + [F] (fluorine atom); 394.6
C-H: CC(C)(C)[CH]C(=O)C=CCF + [H] (hydrogen atom); 383.4
C-C: [CH3] (methyl radical) + C[C](C)CC(=O)C=CCF; 360.7
C-C: [CH2]C(C)(C)C + O=[C]C=CCF; 350.5
C-H: CC(C)(C)CC(=O)C=C[CH]F + [H] (hydrogen atom); 338.5
C-C: C[C](C)C (tert-butyl radical) + [CH2]C(=O)C=CCF; 334.7

CC(C)(C)CC(=O)C=CCS

C-H: CC(C)(C)CC(=O)[C]=CCS + [H] (hydrogen atom); 458.0
C-H: CC(C)(C)CC(=O)C=[C]CS + [H] (hydrogen atom); 450.9
C-H: [CH2]C(C)(C)CC(=O)C=CCS + [H] (hydrogen atom); 428.0
C-C: CC(C)(C)C[C]=O + [CH]=CCS; 398.9
C-C: [CH]=CC(=O)CC(C)(C)C + [CH2]S; 397.5
C-H: CC(C)(C)[CH]C(=O)C=CCS + [H] (hydrogen atom); 384.0
S-H: CC(C)(C)CC(=O)C=CC[S] + [H] (hydrogen atom); 367.5
C-C: [CH3] (methyl radical) + C[C](C)CC(=O)C=CCS; 359.4
C-C: [CH2]C(C)(C)C + O=[C]C=CCS; 348.2
C-C: C[C](C)C (tert-butyl radical) + [CH2]C(=O)C=CCS; 337.6
C-H: CC(C)(C)CC(=O)C=C[CH]S + [H] (hydrogen atom); 327.8
C-S: [CH2]C=CC(=O)CC(C)(C)C + [SH] (sulfanyl radical); 239.1

CC(C)(C)CC(=O)C=CCS(C)(=O)=O

C-H: CC(C)(C)CC(=O)C=[C]CS(C)(=O)=O + [H] (hydrogen atom); 454.6
C-H: CC(C)(C)CC(=O)[C]=CCS(C)(=O)=O + [H] (hydrogen atom); 454.2
C-H: [CH2]S(=O)(=O)CC=CC(=O)CC(C)(C)C + [H] (hydrogen atom); 436.4
C-C: [CH]=CC(=O)CC(C)(C)C + [CH2]S(C)(=O)=O; 436.1
C-H: [CH2]C(C)(C)CC(=O)C=CCS(C)(=O)=O + [H] (hydrogen atom); 427.8
C-C: CC(C)(C)C[C]=O + [CH]=CCS(C)(=O)=O; 397.9
C-H: CC(C)(C)[CH]C(=O)C=CCS(C)(=O)=O + [H] (hydrogen atom); 385.7
C-H: CC(C)(C)CC(=O)C=C[CH]S(C)(=O)=O + [H] (hydrogen atom); 360.7
C-C: [CH3] (methyl radical) + C[C](C)CC(=O)C=CCS(C)(=O)=O; 359.0
C-C: [CH2]C(C)(C)C + CS(=O)(=O)CC=C[C]=O; 353.1
C-C: C[C](C)C (tert-butyl radical) + [CH2]C(=O)C=CCS(C)(=O)=O; 334.6
C-S: CC(C)(C)CC(=O)C=CC[S](=O)=O + [CH3] (methyl radical); 305.5
C-S: [CH2]C=CC(=O)CC(C)(C)C + C[S](=O)=O; 227.9